Relaxed molecules, computed positions (nm). Atoms in the order of the SMILES, hydrogens last

C=C[C@H](CCl)OC(=O)CC1CC1:

atom x y z
C1 0.0775 -0.1078 -0.3543
C2 0.1527 -0.0666 -0.2526
C3 0.1191 0.0538 -0.1701
C4 0.2335 0.1525 -0.1702
Cl5 0.1913 0.3014 -0.0823
O6 0.0997 0.0143 -0.0332
C7 -0.0265 -0.0208 0.0005
O8 -0.1194 -0.0175 -0.0757
C9 -0.0322 -0.0660 0.1440
C10 -0.1715 -0.0637 0.1997
C11 -0.2228 0.0637 0.2597
C12 -0.1892 -0.0534 0.3483
H13 -0.0137 -0.0559 -0.3806
H14 0.1043 -0.1947 -0.4124
H15 0.2426 -0.1203 -0.2246
H16 0.0279 0.1006 -0.2067
H17 0.2575 0.1807 -0.2723
H18 0.3212 0.1101 -0.1222
H19 0.0102 -0.1667 0.1473
H20 0.0344 -0.0027 0.2028
H21 -0.2433 -0.1237 0.1457
H22 -0.1558 0.1484 0.2610
H23 -0.3268 0.0883 0.2454
H24 -0.2707 -0.1075 0.3938
H25 -0.1000 -0.0465 0.4088

Bonds of each atom but hydrogen, with their lengths:
C1: C2 0.1330, H13 0.1082, H14 0.1079
C2: C1 0.1330, C3 0.1498, H15 0.1084
C3: C2 0.1498, C4 0.1511, O6 0.1438, H16 0.1088
C4: C3 0.1511, Cl5 0.1780, H17 0.1086, H18 0.1086
Cl5: C4 0.1780
O6: C3 0.1438, C7 0.1353
C7: O6 0.1353, O8 0.1202, C9 0.1506
O8: C7 0.1202
C9: C7 0.1506, C10 0.1500, H19 0.1093, H20 0.1091
C10: C9 0.1500, C11 0.1499, C12 0.1500, H21 0.1080
C11: C10 0.1499, C12 0.1506, H22 0.1080, H23 0.1078
C12: C10 0.1500, C11 0.1506, H24 0.1079, H25 0.1080

Double bonds: C1=C2, C7=O8

Angles: C1–C2–C3 123°, C2–C3–C4 111°, C2–C3–O6 110°, C4–C3–O6 106°, C3–C4–Cl5 112°, C3–O6–C7 116°, O6–C7–O8 124°, O6–C7–C9 111°, O8–C7–C9 126°, C7–C9–C10 113°, C9–C10–C11 119°, C9–C10–C12 119°, C11–C10–C12 60°, C10–C11–C12 60°, C10–C12–C11 60°

C=C/C=C(\S)C(=O)S(C)(=O)=O:

atom x y z
C1 0.3068 0.0556 0.2019
C2 0.2650 0.0489 0.0745
C3 0.1270 0.0233 0.0411
C4 0.0788 0.0155 -0.0853
S5 0.1808 0.0367 -0.2268
C6 -0.0630 -0.0113 -0.1110
O7 -0.1136 -0.0210 -0.2204
S8 -0.1760 -0.0322 0.0336
C9 -0.3298 -0.0612 -0.0474
O10 -0.1830 0.0931 0.1029
O11 -0.1375 -0.1511 0.1038
H12 0.2375 0.0422 0.2837
H13 0.4103 0.0744 0.2261
H14 0.3358 0.0625 -0.0062
H15 0.0589 0.0097 0.1240
H16 0.0809 0.0157 -0.3135
H17 -0.3557 0.0248 -0.1082
H18 -0.4005 -0.0741 0.0343
H19 -0.3227 -0.1514 -0.1073

Bonds of each atom but hydrogen, with their lengths:
C1: C2 0.1342, H12 0.1080, H13 0.1079
C2: C1 0.1342, C3 0.1443, H14 0.1082
C3: C2 0.1443, C4 0.1355, H15 0.1081
C4: C3 0.1355, S5 0.1757, C6 0.1466
S5: C4 0.1757, H16 0.1339
C6: C4 0.1466, O7 0.1209, S8 0.1847
O7: C6 0.1209
S8: C6 0.1847, C9 0.1762, O10 0.1434, O11 0.1433
C9: S8 0.1762, H17 0.1085, H18 0.1088, H19 0.1085
O10: S8 0.1434
O11: S8 0.1433

Double bonds: C1=C2, C3=C4, C6=O7, S8=O10, S8=O11

Angles: C1–C2–C3 122°, C2–C3–C4 125°, C3–C4–S5 123°, C3–C4–C6 121°, S5–C4–C6 116°, C4–C6–O7 125°, C4–C6–S8 118°, O7–C6–S8 116°, C6–S8–C9 101°, C6–S8–O10 108°, C6–S8–O11 108°, C9–S8–O10 109°, C9–S8–O11 109°, O10–S8–O11 120°

C=CCCC(=O)OP(=O)(O)O:

atom x y z
C1 -0.2465 0.2566 0.0865
C2 -0.1575 0.1585 0.1008
C3 -0.0092 0.1784 0.0922
C4 0.0529 0.1043 -0.0257
C5 0.0481 -0.0448 -0.0111
O6 0.0174 -0.1046 0.0892
O7 0.0840 -0.1070 -0.1262
P8 0.1080 -0.2677 -0.1377
O9 0.1162 -0.3091 -0.2758
O10 -0.0051 -0.3309 -0.0515
O11 0.2394 -0.2884 -0.0521
H12 -0.2153 0.3587 0.0687
H13 -0.3526 0.2375 0.0928
H14 -0.1918 0.0574 0.1193
H15 0.0382 0.1440 0.1841
H16 0.0125 0.2846 0.0815
H17 0.0041 0.1300 -0.1198
H18 0.1584 0.1303 -0.0378
H19 -0.0165 -0.2810 0.0312
H20 0.3148 -0.3067 -0.1088

Bonds of each atom but hydrogen, with their lengths:
C1: C2 0.1332, H12 0.1082, H13 0.1080
C2: C1 0.1332, C3 0.1499, H14 0.1084
C3: C2 0.1499, C4 0.1525, H15 0.1090, H16 0.1089
C4: C3 0.1525, C5 0.1499, H17 0.1091, H18 0.1093
C5: C4 0.1499, O6 0.1207, O7 0.1357
O6: C5 0.1207
O7: C5 0.1357, P8 0.1629
P8: O7 0.1629, O9 0.1444, O10 0.1556, O11 0.1582
O9: P8 0.1444
O10: P8 0.1556, H19 0.0973
O11: P8 0.1582, H20 0.0961

Double bonds: C1=C2, C5=O6, P8=O9

Angles: C1–C2–C3 124°, C2–C3–C4 113°, C3–C4–C5 113°, C4–C5–O6 126°, C4–C5–O7 111°, O6–C5–O7 123°, C5–O7–P8 123°, O7–P8–O9 111°, O7–P8–O10 105°, O7–P8–O11 102°, O9–P8–O10 117°, O9–P8–O11 116°, O10–P8–O11 105°

ClC[C@@H]1CC[C@@H](Cc2ccccc2)CC1:

atom x y z
Cl1 -0.4632 -0.3278 -0.0067
C2 -0.3209 -0.2719 -0.0999
C3 -0.2527 -0.1531 -0.0352
C4 -0.1421 -0.1023 -0.1277
C5 -0.0695 0.0175 -0.0674
C6 -0.0125 -0.0145 0.0705
C7 0.0580 0.1063 0.1329
C8 0.1777 0.1522 0.0543
C9 0.1732 0.2667 -0.0250
C10 0.2835 0.3059 -0.1003
C11 0.4002 0.2305 -0.0975
C12 0.4062 0.1161 -0.0185
C13 0.2958 0.0776 0.0565
C14 -0.1229 -0.0664 0.1621
C15 -0.1951 -0.1864 0.1020
H16 -0.2533 -0.3569 -0.1070
H17 -0.3577 -0.2471 -0.1991
H18 -0.3271 -0.0736 -0.0233
H19 -0.0702 -0.1830 -0.1449
H20 -0.1839 -0.0756 -0.2251
H21 0.0100 0.0510 -0.1342
H22 -0.1399 0.1010 -0.0574
H23 0.0619 -0.0944 0.0584
H24 -0.0139 0.1883 0.1417
H25 0.0889 0.0800 0.2343
H26 0.0826 0.3259 -0.0275
H27 0.2781 0.3951 -0.1611
H28 0.4860 0.2609 -0.1557
H29 0.4967 0.0572 -0.0153
H30 0.3010 -0.0114 0.1181
H31 -0.1951 0.0143 0.1795
H32 -0.0810 -0.0926 0.2595
H33 -0.2743 -0.2206 0.1685
H34 -0.1243 -0.2694 0.0909

Bonds of each atom but hydrogen, with their lengths:
Cl1: C2 0.1791
C2: Cl1 0.1791, C3 0.1515, H16 0.1088, H17 0.1087
C3: C2 0.1515, C4 0.1529, C15 0.1525, H18 0.1095
C4: C3 0.1529, C5 0.1525, H19 0.1094, H20 0.1093
C5: C4 0.1525, C6 0.1526, H21 0.1091, H22 0.1097
C6: C5 0.1526, C7 0.1532, C14 0.1526, H23 0.1098
C7: C6 0.1532, C8 0.1504, H24 0.1094, H25 0.1092
C8: C7 0.1504, C9 0.1394, C13 0.1397
C9: C8 0.1394, C10 0.1392, H26 0.1083
C10: C9 0.1392, C11 0.1390, H27 0.1081
C11: C10 0.1390, C12 0.1392, H28 0.1080
C12: C11 0.1392, C13 0.1389, H29 0.1080
C13: C8 0.1397, C12 0.1389, H30 0.1084
C14: C6 0.1526, C15 0.1524, H31 0.1097, H32 0.1092
C15: C3 0.1525, C14 0.1524, H33 0.1089, H34 0.1097

Aromatic bonds: C8:C9, C8:C13, C9:C10, C10:C11, C11:C12, C12:C13

Angles: Cl1–C2–C3 112°, C2–C3–C4 109°, C2–C3–C15 113°, C4–C3–C15 110°, C3–C4–C5 111°, C4–C5–C6 112°, C5–C6–C7 112°, C5–C6–C14 110°, C7–C6–C14 111°, C6–C7–C8 113°, C7–C8–C9 122°, C7–C8–C13 120°, C9–C8–C13 118°, C8–C9–C10 121°, C9–C10–C11 120°, C10–C11–C12 120°, C11–C12–C13 120°, C8–C13–C12 121°, C6–C14–C15 112°, C3–C15–C14 111°